**Reaction energies, computed (gas phase, 298.15 K, from a machine-learned potential, ±0.02 eV)**

reaction: type, ΔH (eV), ΔG (eV)
OC(O)(CCl)C1CO1 + Cl = CC(O)(O)C1CO1 + ClCl: reverse of the chlorination of a saturated carbon, 1.153, 1.128
CC(O)(O)C(O)CO = CC(O)(O)C1CO1 + O: reverse of the opening of the epoxide with water, 1.097, 0.608